Computed conformers (gas phase, atoms numbered as in the SMILES, hydrogens last, from a machine-learned potential, ±0.1 kcal/mol)

CS/C=C\C(=O)CN(C)C:

| conformer | shape | energy above the lowest (kcal/mol) |
| --- | --- | --- |
| 1 | C1-S2-C3-C4 -180°; C3-C4-C5-O6 -1°; C4-C5-C7-N8 39°; C5-C7-N8-C9 -169° | 0.00 |
| 2 | C1-S2-C3-C4 -158°; C3-C4-C5-O6 170°; C4-C5-C7-N8 -57°; C5-C7-N8-C9 -65° | 2.68 |
| 3 | C1-S2-C3-C4 179°; C3-C4-C5-O6 -179°; C4-C5-C7-N8 179°; C5-C7-N8-C9 66° | 4.10 |
| 4 | C1-S2-C3-C4 -180°; C3-C4-C5-O6 179°; C4-C5-C7-N8 178°; C5-C7-N8-C9 -168° | 4.31 |

CS/C=C/C(=O)COC(F)(F)F:

| conformer | shape | energy above the lowest (kcal/mol) |
| --- | --- | --- |
| 1 | C1-S2-C3-C4 176°; C3-C4-C5-O6 -1°; C4-C5-C7-O8 -8°; C5-C7-O8-C9 174°; C7-O8-C9-F10 59° | 0.00 |
| 2 | C1-S2-C3-C4 -177°; C3-C4-C5-O6 3°; C4-C5-C7-O8 18°; C5-C7-O8-C9 91°; C7-O8-C9-F10 -174° | 0.20 |
| 3 | C1-S2-C3-C4 180°; C3-C4-C5-O6 0°; C4-C5-C7-O8 -180°; C5-C7-O8-C9 -179°; C7-O8-C9-F10 -180° | 1.48 |
| 4 | C1-S2-C3-C4 -178°; C3-C4-C5-O6 0°; C4-C5-C7-O8 -180°; C5-C7-O8-C9 -96°; C7-O8-C9-F10 -68° | 1.55 |
| 5 | C1-S2-C3-C4 174°; C3-C4-C5-O6 -171°; C4-C5-C7-O8 53°; C5-C7-O8-C9 -164°; C7-O8-C9-F10 65° | 1.68 |

CS/C=C\C(=O)COC(F)(F)F:

| conformer | shape | energy above the lowest (kcal/mol) |
| --- | --- | --- |
| 1 | C1-S2-C3-C4 180°; C3-C4-C5-O6 -179°; C4-C5-C7-O8 -180°; C5-C7-O8-C9 -178°; C7-O8-C9-F10 -179° | 0.00 |
| 2 | C1-S2-C3-C4 -178°; C3-C4-C5-O6 -179°; C4-C5-C7-O8 -179°; C5-C7-O8-C9 -96°; C7-O8-C9-F10 173° | 0.12 |
| 3 | C1-S2-C3-C4 161°; C3-C4-C5-O6 -163°; C4-C5-C7-O8 54°; C5-C7-O8-C9 174°; C7-O8-C9-F10 57° | 0.47 |